One bond to hydrogen stretched or pressed, calculated positions (Å) and forces (eV/Å, ±0.009). Atoms in the order of the SMILES, hydrogens last

molecule                              bond     relaxed length (Å)  length (Å)  force on H, away from its neighbour (eV/Å)  energy above the relaxed shape (eV)
CC(C)[C@H]1C[C@@H]1/C=C/C#N           C1–H12   1.09                1.00        3.66                                        0.15
C=C[C@H](C)O/C=C/c1ccc(Cl)cc1         C4–H19   1.09                1.20        -2.68                                       0.16
C=C/C=C(/C(=O)[N+](=O)[O-])C1CC1      C11–H19  1.08                1.30        -4.17                                       0.55
N#CC[C@H](Br)CC=O                     C7–H14   1.11                1.44        -3.93                                       0.90
SC[C@H](Br)[C@H]1CO1                  C2–H10   1.09                1.41        -4.40                                       0.98
N[C@H](C(=O)O)c1ccc([N+](=O)[O-])cc1  C14–H22  1.08                1.18        -2.82                                       0.17
COc1ccc(C2=C[C@H]2c2ccco2)cc1         C16–H28  1.09                1.19        -2.81                                       0.17

CC(C)[C@H]1C[C@@H]1/C=C/C#N

23
positions, forces
C 1.75 1.73 -0.17 -2.21 1.91 -1.78
C 0.35 1.59 0.42 -0.10 0.04 -0.07
C 0.32 2.10 1.86 -0.02 -0.01 0.00
C -0.11 0.16 0.36 0.00 0.03 0.00
C -1.57 -0.16 0.28 0.01 0.02 -0.02
C -0.69 -0.39 -0.92 0.01 -0.02 0.02
C -0.31 -1.73 -1.38 -0.02 0.00 0.00
C -0.80 -2.88 -0.89 0.00 0.02 0.00
C -0.32 -4.15 -1.35 0.00 0.01 0.01
N 0.05 -5.19 -1.71 0.01 -0.02 -0.01
H 2.09 2.77 -0.14 -0.05 0.04 -0.05
H 2.41 1.18 0.35 2.39 -2.03 1.89
H 1.77 1.40 -1.21 -0.05 0.04 -0.03
H -0.34 2.19 -0.17 -0.01 -0.01 0.02
H 0.61 3.15 1.92 0.00 0.01 0.00
H 1.00 1.52 2.48 0.01 0.00 0.02
H -0.68 2.01 2.29 0.02 0.00 -0.01
H 0.50 -0.54 0.92 0.00 -0.01 0.00
H -2.26 0.66 0.22 0.01 0.00 0.00
H -1.94 -1.02 0.81 -0.01 -0.02 0.01
H -0.78 0.34 -1.72 0.00 0.01 -0.01
H 0.46 -1.79 -2.14 0.01 0.00 -0.01
H -1.57 -2.91 -0.15 0.00 0.00 0.00

C=C[C@H](C)O/C=C/c1ccc(Cl)cc1

27
positions, forces
C -0.72 1.04 3.14 0.00 -0.05 -0.02
C -0.71 -0.26 2.82 0.01 0.04 0.03
C -1.66 -0.89 1.85 -0.04 0.11 0.05
C -2.72 -1.70 2.57 -1.31 1.43 1.37
O -0.98 -1.82 1.00 -0.02 -0.04 0.01
C -0.23 -1.32 -0.01 0.00 0.01 0.01
C 0.03 -0.04 -0.29 -0.02 0.00 0.01
C 0.84 0.38 -1.44 -0.01 -0.03 0.01
C 0.97 -0.40 -2.60 0.00 0.01 -0.03
C 1.76 0.02 -3.66 -0.01 -0.02 0.02
C 2.42 1.24 -3.58 0.01 0.02 0.02
Cl 3.40 1.77 -4.90 0.00 0.00 0.00
C 2.30 2.04 -2.45 -0.02 -0.03 0.00
C 1.51 1.60 -1.39 0.02 0.03 -0.03
H -1.41 1.72 2.65 0.00 0.01 0.00
H -0.06 1.45 3.88 0.00 0.00 0.00
H -0.01 -0.94 3.31 -0.01 0.00 0.00
H -2.13 -0.12 1.23 -0.01 0.00 -0.01
H -3.38 -0.98 3.27 1.47 -1.62 -1.55
H -3.37 -2.19 1.85 -0.06 0.06 0.05
H -2.26 -2.46 3.20 -0.04 0.04 0.07
H 0.18 -2.13 -0.60 0.00 -0.01 0.00
H -0.32 0.75 0.37 0.00 -0.01 -0.01
H 0.42 -1.33 -2.69 0.01 0.00 0.01
H 1.85 -0.58 -4.55 0.00 0.00 0.00
H 2.81 2.99 -2.40 0.01 0.01 0.00
H 1.41 2.22 -0.51 0.00 0.01 0.02

C=C/C=C(/C(=O)[N+](=O)[O-])C1CC1

21
positions, forces
C 3.45 0.81 -0.24 -0.01 -0.03 0.03
C 2.23 0.37 0.11 0.04 0.01 -0.01
C 1.03 0.93 -0.47 -0.02 -0.01 0.00
C -0.23 0.56 -0.17 0.04 0.02 -0.02
C -1.29 1.33 -0.85 -0.01 0.01 -0.01
O -1.22 2.10 -1.74 0.01 -0.01 0.01
N -2.68 1.09 -0.25 -0.02 0.00 0.00
O -2.82 1.45 0.91 0.01 0.00 0.01
O -3.53 0.60 -0.97 0.00 0.00 -0.01
C -0.61 -0.53 0.76 0.04 -0.05 0.12
C -0.05 -1.91 0.59 0.68 -1.89 3.16
C -1.49 -1.66 0.26 0.02 -0.09 0.11
H 3.57 1.59 -0.97 0.00 0.01 -0.01
H 4.35 0.39 0.20 -0.01 0.01 -0.01
H 2.13 -0.42 0.84 -0.01 0.00 0.00
H 1.16 1.74 -1.18 0.01 0.00 0.00
H -0.81 -0.22 1.78 -0.01 0.01 0.00
H 0.63 -2.07 -0.24 0.08 -0.12 0.12
H 0.23 -2.59 1.66 -0.84 2.15 -3.47
H -2.25 -2.03 0.93 0.00 0.02 -0.02
H -1.76 -1.64 -0.78 0.01 -0.03 -0.02

N#CC[C@H](Br)CC=O

14
positions, forces
N -0.01 2.82 0.87 0.02 0.05 0.01
C -0.47 1.76 0.91 -0.02 -0.07 0.00
C -1.01 0.40 0.92 0.00 0.03 0.02
C 0.07 -0.65 0.67 -0.07 -0.01 0.01
Br 1.25 -0.76 2.22 0.00 0.00 -0.04
C 0.91 -0.39 -0.56 0.27 0.08 -0.23
C 0.13 -0.49 -1.84 0.72 0.38 -2.85
O -1.04 -0.79 -1.91 1.11 0.30 -0.17
H -1.75 0.32 0.13 -0.02 0.01 -0.01
H -1.50 0.21 1.87 0.00 0.00 0.00
H -0.41 -1.63 0.61 0.00 -0.01 0.01
H 1.39 0.59 -0.51 -0.02 -0.02 -0.02
H 1.73 -1.12 -0.62 -0.02 0.02 -0.03
H 0.88 -0.20 -3.03 -1.98 -0.76 3.31

SC[C@H](Br)[C@H]1CO1

14
positions, forces
S 0.80 -1.79 2.34 0.02 0.00 -0.25
C 0.91 -1.03 0.71 0.74 -2.68 -2.34
C -0.30 -0.22 0.30 0.03 -0.29 -0.28
Br -1.83 -1.38 -0.02 0.00 0.03 0.02
C -0.04 0.55 -0.96 0.00 0.03 -0.01
C -0.60 1.89 -1.14 0.01 -0.02 0.04
O 0.78 1.71 -0.77 0.00 0.01 0.00
H -0.23 -2.60 2.05 -0.01 0.01 0.02
H 1.76 -0.34 0.78 0.07 -0.19 -0.18
H 1.21 -2.00 -0.27 -0.92 3.13 2.95
H -0.61 0.45 1.10 0.05 -0.02 0.04
H 0.20 -0.04 -1.83 0.00 -0.02 0.01
H -1.22 2.31 -0.36 0.00 0.01 -0.01
H -0.75 2.27 -2.14 -0.01 0.00 0.00

N[C@H](C(=O)O)c1ccc([N+](=O)[O-])cc1

22
positions, forces
N 2.39 0.67 1.39 0.04 -0.01 -0.01
C 1.85 0.58 0.06 0.02 0.01 0.01
C 1.79 1.98 -0.53 0.00 0.00 0.03
O 2.25 2.96 -0.01 0.01 0.00 0.00
O 1.19 1.99 -1.73 -0.02 0.01 -0.03
C 0.48 -0.07 0.05 0.01 0.06 0.10
C 0.07 -0.85 -1.03 0.00 0.00 0.03
C -1.19 -1.43 -1.05 -0.01 0.00 -0.02
C -2.03 -1.20 0.02 0.00 -0.01 0.01
N -3.37 -1.81 0.01 0.02 -0.01 -0.04
O -4.10 -1.59 0.96 -0.02 0.01 0.03
O -3.67 -2.51 -0.95 0.01 0.02 0.01
C -1.66 -0.43 1.11 -0.02 0.04 0.10
C -0.39 0.14 1.12 0.79 1.44 2.03
H 2.85 -0.19 1.66 -0.01 0.02 0.00
H 3.05 1.44 1.45 0.00 0.00 0.00
H 2.48 0.02 -0.64 0.00 0.00 0.00
H 1.21 2.91 -2.04 0.00 -0.02 0.00
H 0.75 -1.01 -1.86 0.00 0.00 -0.01
H -1.52 -2.04 -1.87 0.00 -0.01 -0.01
H -2.35 -0.28 1.92 0.01 -0.01 -0.02
H -0.03 0.79 2.04 -0.84 -1.54 -2.21

COc1ccc(C2=C[C@H]2c2ccco2)cc1

28
positions, forces
C -2.34 4.30 -0.64 0.01 0.03 0.02
O -1.62 3.98 0.54 -0.01 0.00 -0.03
C -0.86 2.85 0.50 -0.04 0.11 0.05
C -0.76 2.01 -0.60 0.01 -0.01 0.03
C 0.06 0.88 -0.52 0.01 0.00 0.02
C 0.76 0.58 0.64 -0.01 0.03 -0.02
C 1.59 -0.59 0.70 0.01 -0.02 0.02
C 2.35 -1.45 1.32 -0.03 0.02 -0.04
C 2.04 -1.78 -0.12 0.02 0.01 0.00
C 1.07 -2.84 -0.43 -0.03 -0.03 0.02
C 0.04 -3.40 0.25 0.01 0.02 0.00
C -0.54 -4.38 -0.62 0.03 0.01 -0.02
C 0.19 -4.34 -1.76 -0.02 0.00 0.02
O 1.18 -3.41 -1.67 0.00 0.01 0.00
C 0.64 1.44 1.75 0.01 0.03 0.09
C -0.15 2.56 1.68 -0.22 1.58 2.06
H -2.86 5.22 -0.42 0.01 -0.02 0.00
H -3.05 3.52 -0.89 -0.02 -0.02 0.00
H -1.66 4.46 -1.48 0.00 0.00 0.00
H -1.29 2.21 -1.51 0.00 0.00 0.01
H 0.14 0.22 -1.37 0.00 -0.01 -0.02
H 2.84 -1.80 2.21 0.01 -0.01 0.02
H 2.80 -1.64 -0.88 0.00 0.00 0.00
H -0.28 -3.14 1.25 0.00 0.00 -0.01
H -1.37 -5.03 -0.42 -0.01 -0.01 0.01
H 0.14 -4.89 -2.69 0.00 0.00 0.00
H 1.19 1.22 2.65 0.00 0.00 -0.01
H -0.26 3.30 2.60 0.25 -1.73 -2.20